Calculated reaction thermochemistry (gas phase, 298.15 K, ±0.6 kcal/mol)

reaction,reaction enthalpy (kcal/mol)
CO + CSC(C)(N)O ⇌ CSC(N)(O)CO + C,-8.3
CCO + CSC(N)O ⇌ CSC(N)(O)CO + C,-9.9
CS(=O)C(N)(O)CO + O ⇌ CSC(N)(O)CO + OO,53.6
CSC(N)(O)C=O + [H][H] ⇌ CSC(N)(O)CO,-18.4
CP(C)C(N)(O)CS(C)=O + O ⇌ CSCC(N)(O)P(C)C + OO,53.1
CSC=C(N)P(C)C + O ⇌ CSCC(N)(O)P(C)C,-7.7
CP(C)C(C)(N)O + CSC ⇌ CSCC(N)(O)P(C)C + C,-4.0
CSCC(N)(O)P(C)CCl + Cl ⇌ CSCC(N)(O)P(C)C + ClCl,25.5